# Computed vibrations (gas phase, harmonic)

## CN(C)[C@@H]1CC[C@@H](NC[C@@H]2CC[C@H](NO)C2)[C@@H]1B(O)O, C13H28BN3O3

Harmonic vibrations (cm^-1): 29, 44, 63, 74, 99, 115, 122, 154, 167, 178, 197, 198, 217, 226, 256, 262, 271, 288, 307, 341, 362, 385, 392, 411, 418, 434, 469, 481, 499, 549, 586, 643, 647, 655, 688, 726, 764, 766, 825, 831, 838, 861, 880, 900, 907, 910, 917, 924, 944, 953, 980, 989, 1008, 1033, 1040, 1049, 1063, 1076, 1084, 1087, 1094, 1104, 1126, 1129, 1134, 1145, 1153, 1171, 1187, 1195, 1214, 1220, 1227, 1242, 1254, 1257, 1263, 1289, 1299, 1302, 1316, 1323, 1328, 1331, 1339, 1348, 1356, 1367, 1375, 1384, 1392, 1395, 1407, 1436, 1444, 1447, 1468, 1477, 1486, 1489, 1492, 1494, 1497, 1502, 1504, 1506, 1508, 1511, 1514, 1520, 2911, 2957, 2966, 2969, 3000, 3022, 3025, 3027, 3030, 3034, 3043, 3048, 3058, 3089, 3090, 3092, 3092, 3100, 3107, 3110, 3128, 3136, 3142, 3462, 3484, 3531, 3578, 3694
Zero-point energy: 11.746 eV
Entropy at 298.15 K (vibrations below 60 cm^-1 counted as 60): 601.3 J/(mol K)
Rotational constants (GHz): 0.680, 0.179, 0.155

## CN(C)[C@@H]1CC[C@@H](NC[C@H]2CC[C@@H](NO)C2)[C@@H]1B(O)O, C13H28BN3O3

Harmonic vibrations (cm^-1): 23, 39, 64, 83, 85, 99, 132, 135, 159, 167, 186, 197, 204, 240, 250, 265, 295, 298, 312, 314, 338, 361, 377, 387, 433, 462, 474, 512, 530, 548, 569, 608, 631, 647, 702, 728, 748, 783, 806, 836, 848, 859, 862, 882, 908, 910, 921, 932, 942, 956, 986, 997, 999, 1025, 1031, 1045, 1049, 1061, 1068, 1095, 1109, 1118, 1125, 1129, 1146, 1155, 1169, 1176, 1187, 1198, 1205, 1219, 1226, 1233, 1253, 1258, 1285, 1290, 1299, 1304, 1317, 1323, 1325, 1330, 1340, 1349, 1352, 1360, 1370, 1384, 1392, 1404, 1413, 1415, 1445, 1459, 1467, 1477, 1484, 1486, 1489, 1492, 1496, 1503, 1505, 1506, 1509, 1515, 1518, 1527, 2959, 2969, 2978, 2982, 3010, 3024, 3025, 3028, 3044, 3054, 3055, 3056, 3060, 3064, 3077, 3086, 3087, 3091, 3105, 3109, 3111, 3123, 3133, 3452, 3466, 3496, 3581, 3699
Zero-point energy: 11.739 eV
Entropy at 298.15 K (vibrations below 60 cm^-1 counted as 60): 604.6 J/(mol K)
Rotational constants (GHz): 0.646, 0.188, 0.158